Computed tautomeric equilibria (isolated molecules, 298.15 K, ±0.4 kcal/mol):

| tautomer A | tautomer B | ΔH (A to B) (kcal/mol) | ΔG (A to B) (kcal/mol) |
| --- | --- | --- | --- |
| C=CC=NCC(C)=O | C=CC=NC=C(C)O | 0.0 | 0.8 |
| C=CC=NCC(C)=O | C=CC=NCC(=C)O | 11.7 | 12.2 |
| C=CC=NCC(C)=O | C=C(O)C=NC=CC | 1.6 | 2.5 |
| C=CC=NCC(C)=O | CC=CN=CC(C)=O | -3.6 | -3.8 |
| C=CCC=NCC(=O)OC | C=CCC=NC=C(O)OC | 16.3 | 16.8 |
| C=CCC=NCCC(=O)O | C=CCC=NCC=C(O)O | 21.6 | 21.9 |
| C=CCC=NCNC(C)=O | C=CCC=NCN=C(C)O | 10.5 | 11.5 |
| C=CCC=NCNC(C)=O | C=CCC=NCNC(=C)O | 24.2 | 25.1 |
| C=CCN=Cc1ccc(N)cc1 | C=CCNC=C1C=CC(=N)C=C1 | 19.1 | 19.2 |
| C=NCC(=O)O | C=NC=C(O)O | 14.6 | 14.9 |